Reaction energies (calculated, isolated molecules, 298.15 K, machine-learned potential, ±3 kJ/mol)

| reaction | type | heat of reaction (kJ/mol) | Gibbs energy of reaction (kJ/mol) |
| --- | --- | --- | --- |
| CCc1nc(S)co1 + ClCl (chlorine) -> CC(Cl)c1nc(S)co1 + Cl (hydrogen chloride) | chlorination of a saturated carbon | -115 | -112 |
| CCc1nc(S)co1 + ClCl (chlorine) -> Sc1coc(CCCl)n1 + Cl (hydrogen chloride) | chlorination of a saturated carbon | -115 | -112 |
| CCc1nc(S)co1 + ClCl (chlorine) -> CCc1nc(S)c(Cl)o1 + Cl (hydrogen chloride) | chlorination of the aromatic ring | -107 | -104 |